Relaxed molecules: computed positions (Å); atoms in the order of the SMILES, hydrogens last

atom x y z
N1 1.925 -3.199 -1.397
C2 1.502 -1.943 -0.977
C3 0.682 -1.159 -1.793
C4 0.217 0.068 -1.347
C5 0.545 0.563 -0.078
Si6 -0.153 2.169 0.531
C7 -1.712 1.858 1.545
C8 -2.655 0.892 0.895
F9 -3.809 0.774 1.612
F10 -3.016 1.344 -0.343
C11 1.368 -0.237 0.727
C12 1.839 -1.466 0.293
H13 1.958 -3.324 -2.395
H14 2.758 -3.539 -0.948
H15 0.411 -1.517 -2.778
H16 -0.416 0.653 -2.002
H17 0.816 2.847 1.417
H18 -0.473 3.037 -0.618
H19 -2.246 2.794 1.721
H20 -1.428 1.450 2.517
H21 -2.243 -0.110 0.768
H22 1.656 0.107 1.713
H23 2.472 -2.064 0.936

Bonds of each atom but hydrogen, with their lengths:
N1: C2 1.390, H13 1.006, H14 1.006
C2: N1 1.390, C3 1.397, C12 1.398
C3: C2 1.397, C4 1.386, H15 1.083
C4: C3 1.386, C5 1.401, H16 1.083
C5: C4 1.401, Si6 1.854, C11 1.402
Si6: C5 1.854, C7 1.886, H17 1.478, H18 1.475
C7: Si6 1.886, C8 1.498, H19 1.092, H20 1.092
C8: C7 1.498, F9 1.364, F10 1.366, H21 1.091
F9: C8 1.364
F10: C8 1.366
C11: C5 1.402, C12 1.386, H22 1.083
C12: C2 1.398, C11 1.386, H23 1.082

Aromatic bonds: C2:C3, C2:C12, C3:C4, C4:C5, C5:C11, C11:C12

SMILES: Nc1ccc([SiH2]CC(F)F)cc1

---

atom x y z
C1 0.136 1.876 -2.093
C2 -0.405 1.543 -0.724
O3 -1.513 1.893 -0.384
C4 0.511 0.748 0.206
C5 1.093 -0.449 -0.504
C6 0.759 -1.706 -0.204
C7 -0.248 -2.070 0.846
C8 -1.081 -0.868 1.273
C9 -0.190 0.348 1.499
H10 1.176 2.196 -2.038
H11 -0.476 2.649 -2.547
H12 0.103 0.980 -2.715
H13 1.337 1.433 0.431
H14 1.827 -0.266 -1.280
H15 1.248 -2.516 -0.734
H16 -0.892 -2.869 0.471
H17 0.278 -2.489 1.710
H18 -1.811 -0.629 0.497
H19 -1.642 -1.101 2.177
H20 0.569 0.107 2.246
H21 -0.775 1.188 1.869

Bonds of each atom but hydrogen, with their lengths:
C1: C2 1.509, H10 1.090, H11 1.085, H12 1.091
C2: C1 1.509, O3 1.211, C4 1.528
O3: C2 1.211
C4: C2 1.528, C5 1.509, C9 1.524, H13 1.096
C5: C4 1.509, C6 1.335, H14 1.084
C6: C5 1.335, C7 1.500, H15 1.084
C7: C6 1.500, C8 1.523, H16 1.093, H17 1.095
C8: C7 1.523, C9 1.524, H18 1.092, H19 1.089
C9: C4 1.524, C8 1.524, H20 1.092, H21 1.088

Double bonds: C2=O3, C5=C6

SMILES: CC(=O)[C@@H]1C=CCCC1

---

atom x y z
C1 -1.260 3.162 0.126
P2 -0.851 1.729 1.196
C3 -2.357 1.684 2.242
C4 -1.300 0.379 -0.001
C5 -1.244 -0.968 0.671
O6 -2.253 -1.572 0.964
C7 0.130 -1.516 1.033
C8 1.105 -1.486 -0.113
C9 1.007 -2.429 -1.137
C10 1.871 -2.398 -2.226
C11 2.834 -1.406 -2.273
F12 3.674 -1.369 -3.321
C13 2.964 -0.455 -1.279
C14 2.090 -0.503 -0.198
H15 -0.526 3.244 -0.674
H16 -1.216 4.073 0.721
H17 -2.257 3.070 -0.309
H18 -3.267 1.741 1.641
H19 -2.378 0.759 2.816
H20 -2.334 2.519 2.940
H21 -0.576 0.426 -0.815
H22 -2.308 0.536 -0.387
H23 0.514 -0.905 1.854
H24 -0.022 -2.528 1.404
H25 0.248 -3.198 -1.083
H26 1.808 -3.124 -3.022
H27 3.733 0.299 -1.355
H28 2.171 0.237 0.588

Bonds of each atom but hydrogen, with their lengths:
C1: P2 1.835, H15 1.089, H16 1.089, H17 1.092
P2: C1 1.835, C3 1.834, C4 1.859
C3: P2 1.834, H18 1.092, H19 1.089, H20 1.089
C4: P2 1.859, C5 1.506, H21 1.090, H22 1.091
C5: C4 1.506, O6 1.212, C7 1.523
O6: C5 1.212
C7: C5 1.523, C8 1.505, H23 1.093, H24 1.089
C8: C7 1.505, C9 1.396, C14 1.394
C9: C8 1.396, C10 1.390, H25 1.082
C10: C9 1.390, C11 1.383, H26 1.079
C11: C10 1.383, F12 1.344, C13 1.382
F12: C11 1.344
C13: C11 1.382, C14 1.391, H27 1.080
C14: C8 1.394, C13 1.391, H28 1.083

Double bond: C5=O6
Aromatic bonds: C8:C9, C8:C14, C9:C10, C10:C11, C11:C13, C13:C14

SMILES: CP(C)CC(=O)Cc1ccc(F)cc1

---

atom x y z
Cl1 1.409 3.706 3.551
C2 1.320 2.384 2.437
C3 2.331 2.210 1.504
C4 2.251 1.142 0.618
C5 1.175 0.261 0.656
C6 1.124 -0.899 -0.304
Cl7 1.680 -2.388 0.547
C8 -0.228 -1.088 -0.946
C9 -1.184 -1.980 -0.471
C10 -2.433 -2.057 -1.079
C11 -2.738 -1.247 -2.166
C12 -1.784 -0.355 -2.646
C13 -0.538 -0.276 -2.039
C14 0.167 0.460 1.597
C15 0.235 1.517 2.492
H16 3.165 2.896 1.477
H17 3.041 0.993 -0.107
H18 1.865 -0.742 -1.085
H19 -0.946 -2.626 0.362
H20 -3.167 -2.757 -0.705
H21 -3.707 -1.313 -2.640
H22 -2.009 0.275 -3.495
H23 0.201 0.421 -2.412
H24 -0.680 -0.212 1.630
H25 -0.542 1.676 3.226

Bonds of each atom but hydrogen, with their lengths:
Cl1: C2 1.731
C2: Cl1 1.731, C3 1.387, C15 1.390
C3: C2 1.387, C4 1.390, H16 1.080
C4: C3 1.390, C5 1.391, H17 1.083
C5: C4 1.391, C6 1.507, C14 1.393
C6: C5 1.507, Cl7 1.803, C8 1.509, H18 1.088
Cl7: C6 1.803
C8: C6 1.509, C9 1.391, C13 1.396
C9: C8 1.391, C10 1.391, H19 1.081
C10: C9 1.391, C11 1.389, H20 1.081
C11: C10 1.389, C12 1.391, H21 1.081
C12: C11 1.391, C13 1.388, H22 1.081
C13: C8 1.396, C12 1.388, H23 1.082
C14: C5 1.393, C15 1.387, H24 1.082
C15: C2 1.390, C14 1.387, H25 1.081

Aromatic bonds: C2:C3, C2:C15, C3:C4, C4:C5, C5:C14, C8:C9, C8:C13, C9:C10, C10:C11, C11:C12, C12:C13, C14:C15

SMILES: Clc1ccc([C@@H](Cl)c2ccccc2)cc1

---

atom x y z
C1 -1.953 3.087 0.315
N2 -0.604 2.547 0.229
C3 -0.398 1.427 0.785
C4 0.956 0.780 0.698
C5 0.997 -0.360 -0.297
C6 0.369 -0.238 -1.536
C7 0.428 -1.266 -2.469
C8 1.122 -2.427 -2.156
Cl9 1.199 -3.713 -3.313
C10 1.756 -2.573 -0.930
C11 1.687 -1.535 -0.008
O12 -1.415 0.773 1.410
C13 -1.135 -0.414 2.144
H14 -2.248 3.254 1.352
H15 -2.683 2.405 -0.124
H16 -1.986 4.032 -0.218
H17 1.285 0.424 1.674
H18 1.638 1.567 0.384
H19 -0.165 0.674 -1.772
H20 -0.057 -1.171 -3.429
H21 2.292 -3.482 -0.705
H22 2.178 -1.645 0.950
H23 -0.693 -1.182 1.512
H24 -2.093 -0.760 2.516
H25 -0.479 -0.207 2.990

Bonds of each atom but hydrogen, with their lengths:
C1: N2 1.456, H14 1.091, H15 1.091, H16 1.085
N2: C1 1.456, C3 1.267
C3: N2 1.267, C4 1.503, O12 1.361
C4: C3 1.503, C5 1.514, H17 1.090, H18 1.088
C5: C4 1.514, C6 1.394, C11 1.393
C6: C5 1.394, C7 1.390, H19 1.083
C7: C6 1.390, C8 1.388, H20 1.080
C8: C7 1.388, Cl9 1.732, C10 1.388
Cl9: C8 1.732
C10: C8 1.388, C11 1.390, H21 1.079
C11: C5 1.393, C10 1.390, H22 1.082
O12: C3 1.361, C13 1.423
C13: O12 1.423, H23 1.088, H24 1.084, H25 1.090

Double bond: N2=C3
Aromatic bonds: C5:C6, C5:C11, C6:C7, C7:C8, C8:C10, C10:C11

SMILES: C/N=C(/Cc1ccc(Cl)cc1)OC

---

atom x y z
C1 1.061 -1.123 2.996
C2 1.838 0.144 2.757
O3 2.287 0.813 3.663
C4 1.994 0.576 1.308
C5 0.812 1.432 0.938
C6 0.823 2.857 1.399
C7 -0.235 0.933 0.279
O8 -0.315 -0.402 -0.039
C9 -0.901 -0.716 -1.241
C10 -1.466 -1.984 -1.343
C11 -2.045 -2.377 -2.540
C12 -2.067 -1.513 -3.632
C13 -1.498 -0.252 -3.518
C14 -0.907 0.155 -2.324
H15 0.136 -1.111 2.423
H16 1.649 -1.967 2.632
H17 0.862 -1.247 4.056
H18 2.042 -0.296 0.659
H19 2.912 1.157 1.227
H20 -0.103 3.366 1.140
H21 1.656 3.397 0.947
H22 0.959 2.906 2.479
H23 -1.101 1.527 0.009
H24 -1.442 -2.638 -0.484
H25 -2.486 -3.361 -2.619
H26 -2.523 -1.823 -4.562
H27 -1.501 0.423 -4.362
H28 -0.441 1.126 -2.244

Bonds of each atom but hydrogen, with their lengths:
C1: C2 1.505, H15 1.088, H16 1.091, H17 1.086
C2: C1 1.505, O3 1.212, C4 1.520
O3: C2 1.212
C4: C2 1.520, C5 1.506, H18 1.088, H19 1.089
C5: C4 1.506, C6 1.498, C7 1.334
C6: C5 1.498, H20 1.088, H21 1.091, H22 1.090
C7: C5 1.334, O8 1.375, H23 1.084
O8: C7 1.375, C9 1.374
C9: O8 1.374, C10 1.392, C14 1.390
C10: C9 1.392, C11 1.387, H24 1.080
C11: C10 1.387, C12 1.393, H25 1.081
C12: C11 1.393, C13 1.388, H26 1.081
C13: C12 1.388, C14 1.393, H27 1.081
C14: C9 1.390, C13 1.393, H28 1.080

Double bonds: C2=O3, C5=C7
Aromatic bonds: C9:C10, C9:C14, C10:C11, C11:C12, C12:C13, C13:C14

SMILES: CC(=O)C/C(C)=C\Oc1ccccc1